Deprotonation enthalpy by substituent (computed, gas phase, 298.15 K, ±0.02 eV):

substituent	molecule	product	deprotonation enthalpy (eV)
nitro	CC(=O)NC(C)(C)C[N+](=O)[O-]	CC(=O)NC(C)(C)[CH-][N+](=O)[O-]	14.946
formyl	CC(=O)NC(C)(C)CC=O	CC(=O)NC(C)(C)[CH-]C=O	15.080
acetyl	CC(=O)CC(C)(C)NC(C)=O	CC(=O)[CH-]C(C)(C)NC(C)=O	15.195
carboxy	CC(=O)NC(C)(C)CC(=O)O	CC(=O)NC(C)(C)[CH-]C(=O)O	15.375
methylsulfonyl	CC(=O)NC(C)(C)CS(C)(=O)=O	CC(=O)NC(C)(C)[CH-]S(C)(=O)=O	15.499
methoxycarbonyl	COC(=O)CC(C)(C)NC(C)=O	COC(=O)[CH-]C(C)(C)NC(C)=O	15.531
carbamoyl	CC(=O)NC(C)(C)CC(N)=O	CC(=O)NC(C)(C)[CH-]C(N)=O	15.691
cyano	CC(=O)NC(C)(C)CC#N	CC(=O)NC(C)(C)[CH-]C#N	15.767